Calculated enthalpies of homolysis (gas phase, 298.15 K, machine-learned potential, ±0.019 eV)

CS(=O)(=O)C1COCO1

bond: radicals formed | enthalpy of homolysis (eV)
C-S: C[S](=O)=O + [CH]1COCO1 | 2.933
C-S: [CH3] + O=[S](=O)C1COCO1 | 3.109
C-H: CS(=O)(=O)C1[CH]OCO1 + [H] | 4.119
C-H: CS(=O)(=O)C1CO[CH]O1 + [H] | 4.181
C-H: CS(=O)(=O)[C]1COCO1 + [H] | 4.191
C-H: [CH2]S(=O)(=O)C1COCO1 + [H] | 4.546

CS(=O)C1COCO1

C-S: C[S]=O + [CH]1COCO1 | 2.195
C-S: [CH3] + O=[S]C1COCO1 | 2.425
C-H: CS(=O)C1CO[CH]O1 + [H] | 4.104
C-H: CS(=O)C1[CH]OCO1 + [H] | 4.126
C-H: CS(=O)[C]1COCO1 + [H] | 4.149
C-H: [CH2]S(=O)C1COCO1 + [H] | 4.414

CSC1COCO1

C-S: C[S] + [CH]1COCO1 | 3.091
C-S: [CH3] + [S]C1COCO1 | 3.270
C-H: CS[C]1COCO1 + [H] | 4.051
C-H: CSC1[CH]OCO1 + [H] | 4.105
C-H: [CH2]SC1COCO1 + [H] | 4.123
C-H: CSC1CO[CH]O1 + [H] | 4.129

ClC1COCO1

C-Cl: [Cl] + [CH]1COCO1 | 3.599
C-H: ClC1[CH]OCO1 + [H] | 4.048
C-H: ClC1CO[CH]O1 + [H] | 4.118
C-H: Cl[C]1COCO1 + [H] | 4.206

ClCC1COCO1

C-Cl: [Cl] + [CH2]C1COCO1 | 3.724
C-C: [CH2]Cl + [CH]1COCO1 | 3.747
C-H: ClC[C]1COCO1 + [H] | 4.028
C-H: ClCC1CO[CH]O1 + [H] | 4.081
C-H: ClCC1[CH]OCO1 + [H] | 4.179
C-H: Cl[CH]C1COCO1 + [H] | 4.308

FC(F)C1COCO1

C-C: F[CH]F + [CH]1COCO1 | 3.933
C-H: FC(F)C1CO[CH]O1 + [H] | 4.099
C-H: FC(F)[C]1COCO1 + [H] | 4.151
C-H: FC(F)C1[CH]OCO1 + [H] | 4.165
C-H: F[C](F)C1COCO1 + [H] | 4.455
C-F: [F] + F[CH]C1COCO1 | 5.218

FC1COCO1

C-H: FC1CO[CH]O1 + [H] | 4.130
C-H: FC1[CH]OCO1 + [H] | 4.131
C-H: F[C]1COCO1 + [H] | 4.409
C-F: [F] + [CH]1COCO1 | 5.090

FCC1COCO1

C-C: [CH2]F + [CH]1COCO1 | 3.854
C-H: FCC1CO[CH]O1 + [H] | 4.084
C-H: FC[C]1COCO1 + [H] | 4.089
C-H: FCC1[CH]OCO1 + [H] | 4.172
C-H: F[CH]C1COCO1 + [H] | 4.357
C-F: [F] + [CH2]C1COCO1 | 4.908